Proton affinities, computed (isolated molecules, 298.15 K, machine-learned potential, ±0.02 eV):

CCC1CC(=O)N(C(C)=O)C1

ion formed: atom; proton affinity (eV)
CCC1CC(=O)N(C(C)=[OH+])C1: O; 9.281
CCC1CC(=[OH+])N(C(C)=O)C1: O; 9.254

CN(CN)C(=O)C[N+](=O)[O-]

CN(C[NH3+])C(=O)C[N+](=O)[O-]: N; 9.390
CN(CN)C(=[OH+])C[N+](=O)[O-]: O; 9.268